Conformers, calculated (isolated molecules, atoms numbered as in the SMILES, hydrogens last, from a machine-learned potential, ±0.004 eV)

CC(=O)N[C@]1(OCC(C)C)CC[C@H]2NCNC[C@@H]2[C@H]1/C=N\O:

conformer: shape, ΔE (eV)
- 1: C1-C2-N4-C5 -176°; C2-N4-C5-O6 -36°; N4-C5-O6-C7 -59°; C5-O6-C7-C8 161°; O6-C7-C8-C9 -177°; N4 on C5 equatorial; O6 on C5 axial; N14 on C13 equatorial; C17 on C18 equatorial; C20 on C19 equatorial; C12 on C13 equatorial; C19 on C18 equatorial, 0.000
- 2: C1-C2-N4-C5 170°; C2-N4-C5-O6 -173°; N4-C5-O6-C7 -74°; C5-O6-C7-C8 173°; O6-C7-C8-C9 59°; N4 on C5 equatorial; O6 on C5 axial; N14 on C13 equatorial; C17 on C18 equatorial; C20 on C19 equatorial; C12 on C13 equatorial; C19 on C18 equatorial, 0.049
- 3: C1-C2-N4-C5 175°; C2-N4-C5-O6 176°; N4-C5-O6-C7 40°; C5-O6-C7-C8 149°; O6-C7-C8-C9 59°; N4 on C5 equatorial; O6 on C5 axial; N14 on C13 equatorial; C17 on C18 equatorial; C20 on C19 equatorial; C12 on C13 equatorial; C19 on C18 equatorial, 0.113
- 4: C1-C2-N4-C5 -171°; C2-N4-C5-O6 171°; N4-C5-O6-C7 83°; C5-O6-C7-C8 -72°; O6-C7-C8-C9 176°; N4 on C5 equatorial; O6 on C5 axial; N14 on C13 equatorial; C17 on C18 equatorial; C20 on C19 equatorial; C12 on C13 equatorial; C19 on C18 equatorial; hydrogen bond O22-H···O3 1.89 Å, 0.224
- 5: C1-C2-N4-C5 24°; C2-N4-C5-O6 176°; N4-C5-O6-C7 24°; C5-O6-C7-C8 166°; O6-C7-C8-C9 174°; N4 on C5 equatorial; O6 on C5 axial; N14 on C13 equatorial; C17 on C18 equatorial; C20 on C19 equatorial; C12 on C13 equatorial; C19 on C18 equatorial, 0.335

CC(=O)N[C@]1(Oc2nnn[nH]2)COC[C@@H]1S:

- 1: C1-C2-N4-C5 -178°; C2-N4-C5-O6 57°; N4-C5-O6-C7 38°; C5-O6-C7-N8 66°; C14-C15-S16-H27 173°, 0.000
- 2: C1-C2-N4-C5 166°; C2-N4-C5-O6 -68°; N4-C5-O6-C7 -56°; C5-O6-C7-N8 4°; C14-C15-S16-H27 171°, 0.030
- 3: C1-C2-N4-C5 -173°; C2-N4-C5-O6 66°; N4-C5-O6-C7 -120°; C5-O6-C7-N8 -116°; C14-C15-S16-H27 172°; hydrogen bond N11-H···O3 1.91 Å, 0.087
- 4: C1-C2-N4-C5 -167°; C2-N4-C5-O6 78°; N4-C5-O6-C7 53°; C5-O6-C7-N8 1°; C14-C15-S16-H27 179°; hydrogen bond N4-H···N8 2.26 Å, 0.095
- 5: C1-C2-N4-C5 -172°; C2-N4-C5-O6 -177°; N4-C5-O6-C7 -61°; C5-O6-C7-N8 18°; C14-C15-S16-H27 -53°; hydrogen bond N4-H···N8 2.13 Å, 0.172

CC(=O)N[C@]1(P(C)C)C[C@@H](C(C)(C)C)CN1:

- 1: C1-C2-N4-C5 -179°; C2-N4-C5-P6 -78°; N4-C5-P6-C7 -172°; C9-C10-C11-C12 -57°; hydrogen bond N16-H···O3 2.12 Å, 0.000
- 2: C1-C2-N4-C5 -179°; C2-N4-C5-P6 -180°; N4-C5-P6-C7 48°; C9-C10-C11-C12 -177°, 0.034
- 3: C1-C2-N4-C5 -175°; C2-N4-C5-P6 180°; N4-C5-P6-C7 167°; C9-C10-C11-C12 60°, 0.040
- 4: C1-C2-N4-C5 173°; C2-N4-C5-P6 -179°; N4-C5-P6-C7 -82°; C9-C10-C11-C12 -60°, 0.066
- 5: C1-C2-N4-C5 -174°; C2-N4-C5-P6 90°; N4-C5-P6-C7 -69°; C9-C10-C11-C12 -57°, 0.067

CC(=O)N[C@]1(S(C)(=O)=O)[C@H](S)C[C@H](C(=O)NO)C[C@@]1(C=O)[N+](=O)[O-]:

- 1: C1-C2-N4-C5 178°; C2-N4-C5-S6 -55°; N4-C5-S6-C7 -11°; C5-C10-S11-H33 75°; C12-C13-C14-O15 -52°; N4 on C5 axial; S6 on C5 equatorial; S11 on C10 equatorial; C14 on C13 equatorial; C20 on C19 equatorial; N22 on C19 axial; hydrogen bond O17-H···O15 1.97 Å, 0.000
- 2: C1-C2-N4-C5 163°; C2-N4-C5-S6 -45°; N4-C5-S6-C7 -138°; C5-C10-S11-H33 -162°; C12-C13-C14-O15 -55°; N4 on C5 axial; S6 on C5 equatorial; S11 on C10 equatorial; C14 on C13 equatorial; C20 on C19 equatorial; N22 on C19 axial; hydrogen bond O17-H···O15 1.97 Å, 0.069
- 3: C1-C2-N4-C5 161°; C2-N4-C5-S6 -46°; N4-C5-S6-C7 -138°; C5-C10-S11-H33 -160°; C12-C13-C14-O15 57°; N4 on C5 axial; S6 on C5 equatorial; S11 on C10 equatorial; C14 on C13 equatorial; C20 on C19 equatorial; N22 on C19 axial; hydrogen bond O17-H···O15 1.95 Å, 0.100
- 4: C1-C2-N4-C5 162°; C2-N4-C5-S6 -45°; N4-C5-S6-C7 -138°; C5-C10-S11-H33 -156°; C12-C13-C14-O15 -24°; N4 on C5 axial; S6 on C5 equatorial; S11 on C10 equatorial; C14 on C13 equatorial; C20 on C19 equatorial; N22 on C19 axial, 0.135
- 5: C1-C2-N4-C5 160°; C2-N4-C5-S6 -82°; N4-C5-S6-C7 153°; C5-C10-S11-H33 68°; C12-C13-C14-O15 -61°; N4 on C5 axial; S6 on C5 equatorial; S11 on C10 equatorial; C14 on C13 equatorial; C20 on C19 equatorial; N22 on C19 axial; hydrogen bond O17-H···O15 1.97 Å, 0.207

CC(=O)N[C@]1(S(C)(=O)=O)[C@H](S)C[C@@H](C(=O)NO)C[C@@]1(C=O)[N+](=O)[O-]:

- 1: C1-C2-N4-C5 -178°; C2-N4-C5-S6 74°; N4-C5-S6-C7 8°; C5-C10-S11-H33 82°; C12-C13-C14-O15 67°; N4 on C5 equatorial; S6 on C5 axial; S11 on C10 axial; C14 on C13 equatorial; C20 on C19 axial; N22 on C19 equatorial; hydrogen bond N4-H···O21 2.27 Å; hydrogen bond N4-H···O23 2.13 Å; hydrogen bond O17-H···O15 1.96 Å, 0.000
- 2: C1-C2-N4-C5 -163°; C2-N4-C5-S6 -91°; N4-C5-S6-C7 46°; C5-C10-S11-H33 160°; C12-C13-C14-O15 -144°; N4 on C5 equatorial; S6 on C5 axial; S11 on C10 axial; C14 on C13 equatorial; C20 on C19 axial; N22 on C19 equatorial; hydrogen bond O17-H···O15 1.95 Å, 0.301
- 3: C1-C2-N4-C5 -178°; C2-N4-C5-S6 -145°; N4-C5-S6-C7 71°; C5-C10-S11-H33 64°; C12-C13-C14-O15 63°; hydrogen bond N4-H···O9 2.21 Å; hydrogen bond O17-H···O15 1.97 Å, 0.402
- 4: C1-C2-N4-C5 158°; C2-N4-C5-S6 -64°; N4-C5-S6-C7 -131°; C5-C10-S11-H33 -92°; C12-C13-C14-O15 -111°; hydrogen bond O17-H···O15 1.97 Å, 0.406

CC(=O)N[C@]1(S(C)(=O)=O)CCN(B(O)O)C1:

- 1: C1-C2-N4-C5 177°; C2-N4-C5-S6 172°; N4-C5-S6-C7 166°; C11-N12-B13-O14 -8°; N12-B13-O14-H28 -7°; hydrogen bond N4-H···O8 2.27 Å, 0.000
- 2: C1-C2-N4-C5 -174°; C2-N4-C5-S6 177°; N4-C5-S6-C7 84°; C11-N12-B13-O14 163°; N12-B13-O14-H28 177°; hydrogen bond N4-H···O9 2.10 Å, 0.015
- 3: C1-C2-N4-C5 -175°; C2-N4-C5-S6 87°; N4-C5-S6-C7 -62°; C11-N12-B13-O14 176°; N12-B13-O14-H28 -178°, 0.023
- 4: C1-C2-N4-C5 175°; C2-N4-C5-S6 175°; N4-C5-S6-C7 169°; C11-N12-B13-O14 2°; N12-B13-O14-H28 -177°, 0.049
- 5: C1-C2-N4-C5 -171°; C2-N4-C5-S6 174°; N4-C5-S6-C7 77°; C11-N12-B13-O14 -20°; N12-B13-O14-H28 174°; hydrogen bond N4-H···O9 2.15 Å, 0.107